Calculated heats of reaction (gas phase, 298.15 K, ±0.04 eV)

reaction: type | ΔH (eV)
CC(=O)Oc1cc2ccc(S(C)(=O)=O)cc2o1 + O[N+](=O)[O-] → CC(=O)Oc1oc2cc(S(C)(=O)=O)ccc2c1[N+](=O)[O-] + O: nitration of the aromatic ring with nitric acid | -1.109
CC(=O)Oc1cc2ccc(S(C)(=O)=O)cc2o1 + O[N+](=O)[O-] → CC(=O)Oc1cc2cc([N+](=O)[O-])c(S(C)(=O)=O)cc2o1 + O: nitration of the aromatic ring with nitric acid | -0.991
CC(=O)Oc1cc2ccc(S(C)(=O)=O)cc2o1 + O → CC(=O)O + CS(=O)(=O)c1ccc2cc(O)oc2c1: hydrolysis of the C(=O)-O bond | -0.160
CC(=O)Oc1cc2ccc(S(C)(=O)=O)cc2o1 + ClCl → CC(=O)Oc1cc2ccc(S(=O)(=O)CCl)cc2o1 + Cl: chlorination of a saturated carbon | -1.014
CC(=O)Oc1cc2ccc([N+](=O)[O-])cc2o1 + O[N+](=O)[O-] → CC(=O)Oc1cc2c([N+](=O)[O-])cc([N+](=O)[O-])cc2o1 + O: nitration of the aromatic ring with nitric acid | -1.188
CC(=O)Oc1cc2ccc([N+](=O)[O-])cc2o1 + O → CC(=O)O + O=[N+]([O-])c1ccc2cc(O)oc2c1: hydrolysis of the C(=O)-O bond | -0.161
CC(=O)Oc1cc2ccc([N+](=O)[O-])cc2o1 + 3 [H][H] → CC(=O)Oc1cc2ccc(N)cc2o1 + 2 O: reduction of the nitro group with hydrogen | -4.676
CC(=O)Oc1cc2ccc([N+](=O)[O-])cc2o1 + ClCl → CC(=O)Oc1cc2cc(Cl)c([N+](=O)[O-])cc2o1 + Cl: chlorination of the aromatic ring | -0.915